# Heats of reaction (calculated, gas phase, 298.15 K, ±0.02 to 0.04 eV)

reaction: heat of reaction (eV) | ΔG (eV)
c1ccc(SCC2CCCC3CCCOC32)cc1 + ClCl ⇌ Clc1ccccc1SCC1CCCC2CCCOC21 + Cl: -1.321 | -1.304
c1ccc(SCC2CCCC3CCCOC32)cc1 + ClCl ⇌ ClC12OCCCC1CCCC2CSc1ccccc1 + Cl: -1.569 | -1.526
c1ccc(SCC2CCCC3CCCOC32)cc1 + ClCl ⇌ ClC1COC2C(CSc3ccccc3)CCCC2C1 + Cl: -1.185 | -1.173
c1ccc(SCC2CCCC3CCCOC32)cc1 + C ⇌ CC1CCCC2CCCOC12 + CSc1ccccc1: 0.127 | -0.037
C=CCC(N)CNC(C)=O + ClCl ⇌ C=CCC(N)CNC(=O)CCl + Cl: -1.153 | -1.109
C=CCC(N)CNC(C)=O + Br ⇌ CC(=O)NCC(N)CC(C)Br: -0.828 | -0.357
C=CCC(N)CNC(C)=O + Cl ⇌ CC(=O)NCC(N)CC(C)Cl: -0.714 | -0.249
C=CCC(N)CNC(C)=O + O ⇌ CC(=O)NCC(N)CCCO: -0.367 | 0.141
C=CCC(=O)N=CCC(C)=O + [H][H] ⇌ CCCC(=O)N=CCC(C)=O: -1.347 | -0.955
C=CCC(=O)N=CCC(C)=O + O ⇌ CC(=O)CC=NC(=O)CCCO: -0.421 | 0.106
C=CCC(=O)N=CCC(C)=O + CN ⇌ C=CCC(=O)N=CCC(C)=NC + O: -0.021 | 0.051
C=CCC(=O)N=CCC(C)=O + O ⇌ CC(=O)CC=NC(=O)CC(C)O: -0.612 | -0.086
CC#CCB(C)C + ClCl ⇌ CC#CC(Cl)B(C)C + Cl: -1.161 | -1.129
CC#CCB(C)C + C ⇌ C#CC + CCB(C)C: 0.368 | 0.352
CC#CCB(C)C + [H][H] ⇌ CC=CCB(C)C: -1.604 | -1.183
COC1CCN(S)CC1 + ClCl ⇌ COC1CCN(S)CC1Cl + Cl: -1.289 | -1.275
COC1CCN(S)CC1 + ClCl ⇌ SN1CCC(OCCl)CC1 + Cl: -1.410 | -1.376
NCc1cccc(NCF)c1 + C ⇌ CN + Cc1cccc(NCF)c1: 0.180 | 0.072
NCc1cccc(NCF)c1 + ClCl ⇌ NCc1cccc(NC(F)Cl)c1 + Cl: -1.251 | -1.232
NCc1cccc(NCF)c1 + O[N+](=O)[O-] ⇌ NCc1cccc(NCF)c1[N+](=O)[O-] + O: -1.268 | -1.160
NCc1cccc(NCF)c1 + ClCl ⇌ NCc1cccc(NCF)c1Cl + Cl: -1.331 | -1.285